Tautomers (calculated, gas phase, 298.15 K, ±1.5 to 4 kJ/mol):

tautomer A	tautomer B	ΔH (A to B) (kJ/mol)	ΔG (A to B) (kJ/mol)	B at equilibrium (%)
C=C(O)C1CC(C(C)(C)C)C(=O)O1	CC(=O)C1CC(C(C)(C)C)C(=O)O1	-44.5	-46.9	>99
C=C(O)C1CC(C(C)(C)C)=C(O)O1	CC(=O)C1CC(C(C)(C)C)C(=O)O1	-147.9	-147.9	>99
CC(O)=C1CC(C(C)(C)C)=C(O)O1	CC(=O)C1CC(C(C)(C)C)C(=O)O1	-137.0	-134.2	>99
CC(=O)C1CC(C(C)(C)C)=C(O)O1	CC(=O)C1CC(C(C)(C)C)C(=O)O1	-102.9	-100.4	>99
CSC1=C(O)CCC(C)C1	CSC1CC(C)CCC1=O	-20.2	-20.6	>99
CSC1CC(C)CC=C1O	CSC1CC(C)CCC1=O	-35.3	-37.1	>99
ON=C=C1C=CON1	ON=Cc1ccon1	-209.9	-205.2	>99
O=NC=C1C=CON1	ON=Cc1ccon1	-140.7	-141.2	>99
O=NCc1ccon1	ON=Cc1ccon1	-76.0	-72.7	>99
COC1=CC(SCc2cc(F)ccc2NO)=CC(=O)C1	COc1cc(O)cc(SCc2cc(F)ccc2NO)c1	-47.5	-50.0	>99